## Conformers of C[C@H](O)[C@H](O)CCl (calculated, gas phase, atoms numbered as in the SMILES, hydrogens last, ±0.004 eV)

| conformer | shape | relative energy (eV) |
| --- | --- | --- |
| 1 | C1-C2-O3-H12 -176°; C1-C2-C4-O5 180°; C2-C4-O5-H14 -170°; C2-C4-C6-Cl7 175° | 0.000 |
| 2 | C1-C2-O3-H12 49°; C1-C2-C4-O5 -60°; C2-C4-O5-H14 -173°; C2-C4-C6-Cl7 178° | 0.053 |
| 3 | C1-C2-O3-H12 -75°; C1-C2-C4-O5 63°; C2-C4-O5-H14 175°; C2-C4-C6-Cl7 -176° | 0.056 |
| 4 | C1-C2-O3-H12 53°; C1-C2-C4-O5 -59°; C2-C4-O5-H14 -78°; C2-C4-C6-Cl7 67° | 0.061 |
| 5 | C1-C2-O3-H12 -40°; C1-C2-C4-O5 -57°; C2-C4-O5-H14 -171°; C2-C4-C6-Cl7 180° | 0.066 |